## Reaction enthalpies from bond strengths (computed, gas phase, 298.15 K, bond dissociation enthalpies in kJ/mol, ±1.7 kJ/mol)

FC=CBr + F (hydrogen fluoride) → FF (fluorine) + C=CBr; broken F-C in FC=CBr 504, F-H in F (hydrogen fluoride) 570; formed F-F in FF (fluorine) 160, C-H in C=CBr 461; ΔH 1074 - 621 = 453 kJ/mol